## Calculated electron affinities of radicals (gas phase, 298.15 K, ±0.5 kcal/mol)

radical: anion, electron affinity (kcal/mol)
CC(C)[CH]C(=O)CC(O)CF: CC(C)[CH-]C(=O)CC(O)CF, 55.8
CC(C)CC(=O)[CH]C(O)CF: CC(C)CC(=O)[CH-]C(O)CF, 57.4
CC(C)CC(=O)CC([O])CF: CC(C)CC(=O)CC([O-])CF, 61.1
CC(C)[CH]C(=O)CC(O)c1ccccc1: CC(C)[CH-]C(=O)CC(O)c1ccccc1, 55.1
CC(C)CC(=O)[CH]C(O)c1ccccc1: CC(C)CC(=O)[CH-]C(O)c1ccccc1, 57.1
CC(C)CC(=O)CC([O])c1ccccc1: CC(C)CC(=O)CC([O-])c1ccccc1, 62.1
CC([O])CC(=O)CN(C)C: CC([O-])CC(=O)CN(C)C, 57.4
CC(O)[CH]C(=O)CN(C)C: CC(O)[CH-]C(=O)CN(C)C, 52.0
CC(O)CC(=O)[CH]N(C)C: CC(O)CC(=O)[CH-]N(C)C, 37.0